# Conformers, computed (gas phase, atoms numbered as in the SMILES, hydrogens last, ±0.004 eV)

## CS(=O)(=O)[C@H]1CC[C@H](/N=C/c2ccc(Cl)c(Cl)n2)C1

conformer,shape,relative energy (eV)
1,C1-S2-C5-C6 68°; C7-C8-N9-C10 125°; N9-C10-C11-C12 -1°,0.000
2,C1-S2-C5-C6 68°; C7-C8-N9-C10 123°; N9-C10-C11-C12 -1°,0.001
3,C1-S2-C5-C6 173°; C7-C8-N9-C10 121°; N9-C10-C11-C12 -1°,0.025
4,C1-S2-C5-C6 173°; C7-C8-N9-C10 125°; N9-C10-C11-C12 0°,0.025

## CS(=O)(=O)[C@H]1CC[C@H](/N=C\c2ccc(Cl)c(Cl)n2)C1

conformer,shape,relative energy (eV)
1,C1-S2-C5-C6 59°; C7-C8-N9-C10 139°; N9-C10-C11-C12 35°,0.000
2,C1-S2-C5-C6 179°; C7-C8-N9-C10 148°; N9-C10-C11-C12 -142°,0.014
3,C1-S2-C5-C6 -179°; C7-C8-N9-C10 156°; N9-C10-C11-C12 -159°,0.028
4,C1-S2-C5-C6 69°; C7-C8-N9-C10 157°; N9-C10-C11-C12 -164°,0.040
5,C1-S2-C5-C6 172°; C7-C8-N9-C10 95°; N9-C10-C11-C12 159°,0.045

## CS(=O)(=O)[C@H]1CC[C@@H](/N=C/c2ccc(Cl)c(Cl)n2)C1

conformer,shape,relative energy (eV)
1,C1-S2-C5-C6 -178°; C7-C8-N9-C10 -123°; N9-C10-C11-C12 -1°,0.000
2,C1-S2-C5-C6 62°; C7-C8-N9-C10 -130°; N9-C10-C11-C12 12°,0.006
3,C1-S2-C5-C6 65°; C7-C8-N9-C10 -134°; N9-C10-C11-C12 12°,0.006
4,C1-S2-C5-C6 -61°; C7-C8-N9-C10 -126°; N9-C10-C11-C12 -2°,0.007

## CS(=O)(=O)[C@H]1CC[C@@H](/N=C\c2ccc(Cl)c(Cl)n2)C1

conformer,shape,relative energy (eV)
1,C1-S2-C5-C6 -176°; C7-C8-N9-C10 -153°; N9-C10-C11-C12 161°,0.000
2,C1-S2-C5-C6 -176°; C7-C8-N9-C10 -90°; N9-C10-C11-C12 -168°,0.007
3,C1-S2-C5-C6 -65°; C7-C8-N9-C10 -158°; N9-C10-C11-C12 165°,0.016
4,C1-S2-C5-C6 -60°; C7-C8-N9-C10 -93°; N9-C10-C11-C12 -165°,0.019
5,C1-S2-C5-C6 58°; C7-C8-N9-C10 -169°; N9-C10-C11-C12 177°,0.025

## NN[C@H]1CNc2occc21

conformer,shape,relative energy (eV)
1,H11-N1-N2-C3 162°; N1-N2-C3-C4 -61°,0.000
2,H11-N1-N2-C3 85°; N1-N2-C3-C4 -69°,0.002
3,H11-N1-N2-C3 83°; N1-N2-C3-C4 -175°,0.029
4,H11-N1-N2-C3 -84°; N1-N2-C3-C4 -180°,0.060
5,H11-N1-N2-C3 -33°; N1-N2-C3-C4 63°,0.070

## OCc1cc[nH]n1

conformer,shape,relative energy (eV)
1,H8-O1-C2-C3 -4°; O1-C2-C3-C4 -176°; hydrogen bond O1-H···N7 2.07 Å,0.000
2,H8-O1-C2-C3 -57°; O1-C2-C3-C4 -67°,0.011
3,H8-O1-C2-C3 -179°; O1-C2-C3-C4 0°,0.075